Relaxed molecules, calculated positions (Å). Atoms in the order of the SMILES, hydrogens last

C1: at (1.34, -2.18, 1.16)
S2: at (1.72, -1.29, -0.36)
C3: at (0.42, -0.14, -0.30)
C4: at (-0.60, 0.09, 0.57)
C5: at (-1.32, 1.20, 0.03)
C6: at (-0.68, 1.54, -1.12)
C7: at (-0.94, 2.55, -2.08)
N8: at (-1.17, 3.39, -2.85)
O9: at (0.39, 0.73, -1.33)
H10: at (1.40, -1.52, 2.02)
H11: at (0.36, -2.64, 1.10)
H12: at (2.10, -2.96, 1.25)
H13: at (-0.82, -0.45, 1.47)
H14: at (-2.20, 1.67, 0.43)

SMILES: CSc1ccc(C#N)o1


C1: at (2.70, -1.71, 0.47)
C2: at (1.49, -1.00, 0.10)
C3: at (0.49, -0.41, -0.21)
C4: at (-0.71, 0.28, -0.63)
O5: at (-1.18, 0.24, -1.74)
O6: at (-1.24, 0.98, 0.38)
C7: at (-2.43, 1.70, 0.04)
H8: at (2.56, -2.78, 0.34)
H9: at (3.54, -1.40, -0.15)
H10: at (2.95, -1.52, 1.52)
H11: at (-3.21, 1.00, -0.29)
H12: at (-2.23, 2.41, -0.76)
H13: at (-2.74, 2.21, 0.94)

SMILES: CC#CC(=O)OC


C1: at (-0.49, 1.85, 1.28)
S2: at (0.89, 1.40, 0.29)
O3: at (2.02, 1.22, 1.12)
O4: at (0.95, 2.28, -0.84)
C5: at (0.41, -0.15, -0.28)
C6: at (0.09, -1.23, -0.70)
C7: at (-0.27, -2.55, -1.21)
F8: at (-1.61, -2.60, -1.51)
H9: at (-0.59, 1.14, 2.09)
H10: at (-1.38, 1.89, 0.66)
H11: at (-0.26, 2.84, 1.67)
H12: at (0.30, -2.77, -2.11)
H13: at (-0.06, -3.32, -0.46)

SMILES: CS(=O)(=O)C#CCF


C1: at (-3.33, 2.52, -0.73)
C2: at (-2.13, 2.41, 0.17)
O3: at (-1.98, 3.14, 1.14)
N4: at (-1.23, 1.45, -0.15)
C5: at (0.07, 1.45, 0.51)
O6: at (-0.06, 1.36, 1.90)
C7: at (0.87, 0.26, 0.02)
O8: at (0.92, 0.38, -1.39)
C9: at (0.24, -1.05, 0.48)
O10: at (1.22, -2.09, 0.74)
C11: at (1.83, -2.63, -0.32)
C12: at (2.75, -3.74, 0.09)
O13: at (1.66, -2.26, -1.46)
H14: at (-3.49, 1.62, -1.31)
H15: at (-4.21, 2.73, -0.12)
H16: at (-3.18, 3.36, -1.40)
H17: at (-1.25, 1.05, -1.07)
H18: at (0.61, 2.37, 0.24)
H19: at (-0.62, 2.11, 2.15)
H20: at (1.87, 0.33, 0.47)
H21: at (1.22, -0.47, -1.73)
H22: at (-0.25, -0.91, 1.44)
H23: at (-0.47, -1.42, -0.26)
H24: at (3.02, -4.32, -0.78)
H25: at (2.29, -4.36, 0.85)
H26: at (3.65, -3.30, 0.52)

SMILES: CC(=O)N[C@@H](O)[C@H](O)COC(C)=O


C1: at (-0.57, -2.53, -1.42)
C2: at (-0.70, -1.25, -1.76)
C3: at (-0.65, -0.08, -0.88)
C4: at (0.16, -0.02, 0.18)
C5: at (0.22, 1.13, 1.14)
C6: at (-0.19, 0.67, 2.54)
C7: at (1.62, 1.73, 1.16)
N8: at (-0.95, -0.95, -3.19)
O9: at (-0.98, -1.88, -3.98)
O10: at (-1.10, 0.22, -3.49)
H11: at (-0.44, -2.79, -0.38)
H12: at (-0.60, -3.31, -2.17)
H13: at (-1.29, 0.75, -1.13)
H14: at (0.84, -0.85, 0.38)
H15: at (-0.49, 1.89, 0.80)
H16: at (-1.20, 0.26, 2.55)
H17: at (-0.15, 1.51, 3.24)
H18: at (0.49, -0.10, 2.90)
H19: at (2.35, 0.98, 1.48)
H20: at (1.68, 2.57, 1.85)
H21: at (1.92, 2.08, 0.17)

SMILES: C=C(/C=C/C(C)C)[N+](=O)[O-]


O1: at (-1.33, 2.53, -0.65)
C2: at (-1.16, 1.37, -0.37)
C3: at (0.19, 0.79, 0.04)
C4: at (0.45, -0.53, -0.63)
C5: at (0.02, -1.73, -0.25)
C6: at (-0.79, -2.10, 0.94)
F7: at (-1.39, -1.00, 1.54)
C8: at (1.29, 1.79, -0.23)
F9: at (1.51, 1.90, -1.56)
F10: at (2.45, 1.35, 0.33)
H11: at (-1.99, 0.64, -0.38)
H12: at (0.13, 0.65, 1.12)
H13: at (1.02, -0.47, -1.55)
H14: at (0.30, -2.58, -0.87)
H15: at (-1.58, -2.80, 0.66)
H16: at (-0.17, -2.58, 1.70)
H17: at (1.07, 2.78, 0.16)

SMILES: O=C[C@@H](/C=C\CF)C(F)F